# Calculated conformers (gas phase, atoms numbered as in the SMILES, hydrogens last, ±0.1 kcal/mol)

## C#CCCC(=O)SCC

conformer: shape, energy above the lowest (kcal/mol)
1: C2-C3-C4-C5 -180°; C3-C4-C5-O6 3°; C4-C5-S7-C8 -178°; C5-S7-C8-C9 81°, 0.00
2: C2-C3-C4-C5 -67°; C3-C4-C5-O6 -49°; C4-C5-S7-C8 -180°; C5-S7-C8-C9 80°, 0.13
3: C2-C3-C4-C5 69°; C3-C4-C5-O6 40°; C4-C5-S7-C8 -176°; C5-S7-C8-C9 80°, 0.20
4: C2-C3-C4-C5 180°; C3-C4-C5-O6 -1°; C4-C5-S7-C8 180°; C5-S7-C8-C9 -179°, 0.85
5: C2-C3-C4-C5 68°; C3-C4-C5-O6 41°; C4-C5-S7-C8 -178°; C5-S7-C8-C9 -179°, 1.07

## C#CCCC(=O)SCC(C)=O

1: C2-C3-C4-C5 178°; C3-C4-C5-O6 -18°; C4-C5-S7-C8 176°; C5-S7-C8-C9 -64°; S7-C8-C9-C10 153°, 0.00
2: C2-C3-C4-C5 178°; C3-C4-C5-O6 -61°; C4-C5-S7-C8 -177°; C5-S7-C8-C9 64°; S7-C8-C9-C10 -152°, 0.07
3: C2-C3-C4-C5 179°; C3-C4-C5-O6 -67°; C4-C5-S7-C8 -175°; C5-S7-C8-C9 63°; S7-C8-C9-C10 -151°, 0.08
4: C2-C3-C4-C5 179°; C3-C4-C5-O6 -3°; C4-C5-S7-C8 -177°; C5-S7-C8-C9 -65°; S7-C8-C9-C10 -26°, 1.04
5: C2-C3-C4-C5 180°; C3-C4-C5-O6 -3°; C4-C5-S7-C8 179°; C5-S7-C8-C9 86°; S7-C8-C9-C10 -117°, 1.07

## C#CCCC(=O)SCC(F)F

1: C2-C3-C4-C5 -63°; C3-C4-C5-O6 -52°; C4-C5-S7-C8 -179°; C5-S7-C8-C9 79°; S7-C8-C9-F10 67°, 0.00
2: C2-C3-C4-C5 -180°; C3-C4-C5-O6 -6°; C4-C5-S7-C8 178°; C5-S7-C8-C9 81°; S7-C8-C9-F10 65°, 0.16
3: C2-C3-C4-C5 -66°; C3-C4-C5-O6 -46°; C4-C5-S7-C8 -180°; C5-S7-C8-C9 -81°; S7-C8-C9-F10 -65°, 0.23
4: C2-C3-C4-C5 68°; C3-C4-C5-O6 38°; C4-C5-S7-C8 -178°; C5-S7-C8-C9 79°; S7-C8-C9-F10 65°, 0.24
5: C2-C3-C4-C5 57°; C3-C4-C5-O6 -110°; C4-C5-S7-C8 -175°; C5-S7-C8-C9 79°; S7-C8-C9-F10 67°, 1.03

## C#CCCC(=O)SCF

1: C2-C3-C4-C5 -179°; C3-C4-C5-O6 11°; C4-C5-S7-C8 -175°; C5-S7-C8-F9 89°, 0.00
2: C2-C3-C4-C5 179°; C3-C4-C5-O6 -12°; C4-C5-S7-C8 177°; C5-S7-C8-F9 -180°, 2.95
3: C2-C3-C4-C5 -67°; C3-C4-C5-O6 -43°; C4-C5-S7-C8 178°; C5-S7-C8-F9 180°, 3.06

## C#CCCC(=O)SCc1ccc(N)cc1

1: C2-C3-C4-C5 -57°; C3-C4-C5-O6 -55°; C4-C5-S7-C8 -167°; C5-S7-C8-C9 81°; S7-C8-C9-C10 -100°, 0.00
2: C2-C3-C4-C5 -180°; C3-C4-C5-O6 2°; C4-C5-S7-C8 -180°; C5-S7-C8-C9 -179°; S7-C8-C9-C10 -89°, 0.78
3: C2-C3-C4-C5 178°; C3-C4-C5-O6 -29°; C4-C5-S7-C8 177°; C5-S7-C8-C9 176°; S7-C8-C9-C10 -84°, 0.79
4: C2-C3-C4-C5 68°; C3-C4-C5-O6 44°; C4-C5-S7-C8 -178°; C5-S7-C8-C9 -179°; S7-C8-C9-C10 -90°, 0.95
5: C2-C3-C4-C5 -69°; C3-C4-C5-O6 -45°; C4-C5-S7-C8 178°; C5-S7-C8-C9 172°; S7-C8-C9-C10 -85°, 0.97

## C#CCCSC(=O)CC(C)=O

1: C2-C3-C4-S5 -179°; C3-C4-S5-C6 -79°; C4-S5-C6-O7 -1°; S5-C6-C8-C9 -108°; C6-C8-C9-C10 -77°, 0.00
2: C2-C3-C4-S5 178°; C3-C4-S5-C6 78°; C4-S5-C6-O7 0°; S5-C6-C8-C9 -110°; C6-C8-C9-C10 -75°, 0.10
3: C2-C3-C4-S5 -59°; C3-C4-S5-C6 -73°; C4-S5-C6-O7 -4°; S5-C6-C8-C9 -83°; C6-C8-C9-C10 -33°, 0.16
4: C2-C3-C4-S5 -63°; C3-C4-S5-C6 -79°; C4-S5-C6-O7 -1°; S5-C6-C8-C9 -101°; C6-C8-C9-C10 -54°, 0.51
5: C2-C3-C4-S5 64°; C3-C4-S5-C6 79°; C4-S5-C6-O7 -3°; S5-C6-C8-C9 -98°; C6-C8-C9-C10 -170°, 1.28